# Calculated enthalpies of isomers (gas phase, 298.15 K)

## C7H12O2 (±0.018 eV)

isomer                       enthalpy above the lowest of these (eV)
CO/C=C\[C@@H]1C[C@@H]1CO     2.129
OCC[C@@H]1C[C@H]1[C@@H]1CO1  2.245
CC(=O)[C@@H]1C[C@@H]1CCO     0.921
CC(=O)C[C@@H]1CCCO1          0.377
CO[C@@H]1C[C@H]1CC(C)=O      1.500
O=C[C@@H]1CC[C@H](CO)C1      0.391
COC[C@@H]1C[C@H]1C(C)=O      1.366
CC[C@@H]1C[C@H]1OC(C)=O      0.582
CC[C@@H]1C[C@H]1C(=O)OC      0.519
CC(C)[C@@H]1C[C@H]1C(=O)O    0.000
OCC/C=C\[C@@H]1C[C@@H]1O     1.810
CC(=O)C[C@@H]1C[C@H]1CO      0.942

## C9H12N2O (±0.02 eV)

isomer                     enthalpy above the lowest of these (eV)
NCCNc1cccc(C=O)c1          0.845
COC(=N)Cc1ccc(N)cc1        0.627
CCc1ccc(NC(C)=O)cn1        0.000
CC(=O)c1cccnc1N(C)C        0.956
CC(=O)c1cccc(NCN)c1        0.543
C[C@@H]1Cc2cccnc2N[C@H]1O  0.048

## C9H15F3O2 (±0.01 eV)

isomer                                 enthalpy above the lowest of these (eV)
C[C@@H]1CC[C@@H](CCO)[C@H]1OC(F)(F)F   0.000
C[C@@H]1CC[C@@H](CCO)[C@@H]1OC(F)(F)F  0.020
C[C@@H]1CC[C@H](CCO)[C@H]1OC(F)(F)F    0.013
C[C@@H]1CC[C@H](CCO)[C@@H]1OC(F)(F)F   0.008

## C6H12N2O3 (±0.02 eV)

isomer                    enthalpy above the lowest of these (eV)
COCC(=N)OCNC(C)=O         1.426
CCCNC(=O)OCC(N)=O         0.000
CC(=O)N[C@@H](O)CC(=O)CN  0.571

## C8H13NO2 (±0.009 eV)

isomer                       enthalpy above the lowest of these (eV)
C=C(C)/C=C/[C@@H](O)NC(C)=O  0.000
C=C(C)/C=C\[C@@H](O)NC(C)=O  0.173

## C4H6FNO3S (±0.009 eV)

isomer                           enthalpy above the lowest of these (eV)
CS(=O)(=O)[C@@H]1NC(=O)[C@@H]1F  0.008
CS(=O)(=O)[C@@H]1NC(=O)[C@H]1F   0.000